Computed bond dissociation enthalpy by substituent (gas phase, 298.15 K, machine-learned potential, ±0.02 eV):

substituent,molecule,product,bond dissociation enthalpy (eV)
benzyl,C#Cc1cccc(NCCc2ccccc2)c1,C#Cc1c[c]ccc1 + [NH]CCc1ccccc1,4.441
carboxy,C#Cc1cccc(NCC(=O)O)c1,C#Cc1c[c]ccc1 + [NH]CC(=O)O,4.390
hydroxy,C#Cc1cccc(NCO)c1,C#Cc1c[c]ccc1 + [NH]CO,4.387
nitro,C#Cc1cccc(NC[N+](=O)[O-])c1,C#Cc1c[c]ccc1 + [NH]C[N+](=O)[O-],4.410
amino,C#Cc1cccc(NCN)c1,C#Cc1c[c]ccc1 + [NH]CN,4.367
tert-butyl,C#Cc1cccc(NCC(C)(C)C)c1,C#Cc1c[c]ccc1 + CC(C)(C)C[NH],4.331
carbamoyl,C#Cc1cccc(NCC(N)=O)c1,C#Cc1c[c]ccc1 + [NH]CC(N)=O,4.349
aminomethyl,C#Cc1cccc(NCCN)c1,C#Cc1c[c]ccc1 + [NH]CCN,4.412
vinyl,C#Cc1cccc(NCC=C)c1,C#Cc1c[c]ccc1 + C=CC[NH],4.394
acetamido,C#Cc1cccc(NCNC(C)=O)c1,C#Cc1c[c]ccc1 + CC(=O)NC[NH],4.446
H,C#Cc1cccc(NC)c1,C#Cc1c[c]ccc1 + C[NH],4.376
ethyl,C#Cc1cccc(NCCC)c1,C#Cc1c[c]ccc1 + CCC[NH],4.369
trifluoromethyl,C#Cc1cccc(NCC(F)(F)F)c1,C#Cc1c[c]ccc1 + [NH]CC(F)(F)F,4.372
mercapto,C#Cc1cccc(NCS)c1,C#Cc1c[c]ccc1 + [NH]CS,4.390
dimethylamino,C#Cc1cccc(NCN(C)C)c1,C#Cc1c[c]ccc1 + CN(C)C[NH],4.400
phenyl,C#Cc1cccc(NCc2ccccc2)c1,C#Cc1c[c]ccc1 + [NH]Cc1ccccc1,4.404
cyano,C#Cc1cccc(NCC#N)c1,C#Cc1c[c]ccc1 + N#CC[NH],4.395
acetoxy,C#Cc1cccc(NCOC(C)=O)c1,C#Cc1c[c]ccc1 + CC(=O)OC[NH],4.535
methoxy,C#Cc1cccc(NCOC)c1,C#Cc1c[c]ccc1 + COC[NH],4.424
methylsulfonyl,C#Cc1cccc(NCS(C)(=O)=O)c1,C#Cc1c[c]ccc1 + CS(=O)(=O)C[NH],4.421

substituent,molecule,product,bond dissociation enthalpy (eV)
methylsulfonyl,CCCOC(=O)C(O)S(C)(=O)=O,[CH2]CC + CS(=O)(=O)C(O)C([O])=O,4.172
nitro,CCCOC(=O)C(O)[N+](=O)[O-],[CH2]CC + [O]C(=O)C(O)[N+](=O)[O-],4.166
methyl,CCCOC(=O)C(C)O,[CH2]CC + CC(O)C([O])=O,4.009
benzyl,CCCOC(=O)C(O)Cc1ccccc1,[CH2]CC + [O]C(=O)C(O)Cc1ccccc1,4.027
ethyl,CCCOC(=O)C(O)CC,[CH2]CC + CCC(O)C([O])=O,4.013
vinyl,C=CC(O)C(=O)OCCC,C=CC(O)C([O])=O + [CH2]CC,4.041
cyano,CCCOC(=O)C(O)C#N,[CH2]CC + N#CC(O)C([O])=O,4.182
formyl,CCCOC(=O)C(O)C=O,[CH2]CC + [O]C(=O)C(O)C=O,4.009
aminomethyl,CCCOC(=O)C(O)CN,[CH2]CC + NCC(O)C([O])=O,3.922
carbamoyl,CCCOC(=O)C(O)C(N)=O,[CH2]CC + NC(=O)C(O)C([O])=O,4.007
hydroxymethyl,CCCOC(=O)C(O)CO,[CH2]CC + [O]C(=O)C(O)CO,4.082
trifluoromethyl,CCCOC(=O)C(O)C(F)(F)F,[CH2]CC + [O]C(=O)C(O)C(F)(F)F,4.123
H,CCCOC(=O)CO,[CH2]CC + [O]C(=O)CO,4.042
isopropyl,CCCOC(=O)C(O)C(C)C,[CH2]CC + CC(C)C(O)C([O])=O,4.022
acetyl,CCCOC(=O)C(O)C(C)=O,[CH2]CC + CC(=O)C(O)C([O])=O,3.960
methylthio,CCCOC(=O)C(O)SC,[CH2]CC + CSC(O)C([O])=O,3.792
carboxy,CCCOC(=O)C(O)C(=O)O,[CH2]CC + [O]C(=O)C(O)C(=O)O,4.076
acetoxy,CCCOC(=O)C(O)OC(C)=O,[CH2]CC + CC(=O)OC(O)C([O])=O,4.000
acetamido,CCCOC(=O)C(O)NC(C)=O,[CH2]CC + CC(=O)NC(O)C([O])=O,4.003
methoxycarbonyl,CCCOC(=O)C(O)C(=O)OC,[CH2]CC + COC(=O)C(O)C([O])=O,3.974

substituent,molecule,product,bond dissociation enthalpy (eV)
H,O=NOc1ccccc1,O=NOc1[c]cccc1 + [H],4.944
nitro,O=NOc1ccc([N+](=O)[O-])cc1,O=NOc1[c]cc([N+](=O)[O-])cc1 + [H],4.962
isopropyl,CC(C)c1ccc(ON=O)cc1,CC(C)c1c[c]c(ON=O)cc1 + [H],4.934
trifluoromethyl,O=NOc1ccc(C(F)(F)F)cc1,O=NOc1[c]cc(C(F)(F)F)cc1 + [H],4.961
acetyl,CC(=O)c1ccc(ON=O)cc1,CC(=O)c1c[c]c(ON=O)cc1 + [H],4.933
aminomethyl,NCc1ccc(ON=O)cc1,NCc1c[c]c(ON=O)cc1 + [H],4.949
ethynyl,C#Cc1ccc(ON=O)cc1,C#Cc1c[c]c(ON=O)cc1 + [H],4.948
cyano,N#Cc1ccc(ON=O)cc1,N#Cc1c[c]c(ON=O)cc1 + [H],4.960